**Conformers (calculated, gas phase, atoms numbered as in the SMILES, hydrogens last, machine-learned potential, ±0.4 kJ/mol)**

C[Si](C)(C)[C@@H]1CCc2cccc(C(=O)Oc3ccc(Br)cc3)c2C1:

conformer	shape	ΔE (kJ/mol)
1	C1-Si2-C5-C6 56°; C11-C12-C13-O14 -156°; C12-C13-O15-C16 -177°; C13-O15-C16-C17 -121°	0.00
2	C1-Si2-C5-C6 52°; C11-C12-C13-O14 -158°; C12-C13-O15-C16 -177°; C13-O15-C16-C17 58°	0.10
3	C1-Si2-C5-C6 -65°; C11-C12-C13-O14 -156°; C12-C13-O15-C16 -176°; C13-O15-C16-C17 84°	0.66
4	C1-Si2-C5-C6 -65°; C11-C12-C13-O14 -161°; C12-C13-O15-C16 -178°; C13-O15-C16-C17 -81°	0.90
5	C1-Si2-C5-C6 173°; C11-C12-C13-O14 32°; C12-C13-O15-C16 -177°; C13-O15-C16-C17 -132°	3.78

C[Si](C)(C)[C@@H]1CCc2cnnnc2[C@@H]1CN:

conformer	shape	ΔE (kJ/mol)
1	C1-Si2-C5-C6 -37°; C13-C14-C15-N16 78°; C14-C15-N16-H35 172°; hydrogen bond N16-H···N12 2.30 Å	0.00
2	C1-Si2-C5-C6 81°; C13-C14-C15-N16 -52°; C14-C15-N16-H35 78°	1.36
3	C1-Si2-C5-C6 39°; C13-C14-C15-N16 80°; C14-C15-N16-H35 -51°; hydrogen bond N16-H···N12 2.28 Å	1.80
4	C1-Si2-C5-C6 52°; C13-C14-C15-N16 153°; C14-C15-N16-H35 -71°	3.19